## Conformers, calculated (isolated molecules, atoms numbered as in the SMILES, hydrogens last, ±0.4 kJ/mol)

### CCN(O)[C@@H]1CCC[C@@H](B(O)O)[C@]1(Br)C(C)(C)C

conformer,shape,ΔE (kJ/mol)
1,C1-C2-N3-O4 67°; C2-N3-O4-H24 56°; C2-N3-C5-C6 -71°; C8-C9-B10-O11 -108°; C9-B10-O11-H33 -6°; N3 on C5 axial; B10 on C9 equatorial; Br14 on C13 axial; C15 on C13 equatorial,0.0
2,C1-C2-N3-O4 70°; C2-N3-O4-H24 -110°; C2-N3-C5-C6 -68°; C8-C9-B10-O11 58°; C9-B10-O11-H33 -175°; N3 on C5 axial; B10 on C9 equatorial; Br14 on C13 axial; C15 on C13 equatorial,0.3
3,C1-C2-N3-O4 67°; C2-N3-O4-H24 57°; C2-N3-C5-C6 -71°; C8-C9-B10-O11 -117°; C9-B10-O11-H33 -6°; N3 on C5 axial; B10 on C9 equatorial; Br14 on C13 axial; C15 on C13 equatorial,6.0
4,C1-C2-N3-O4 -66°; C2-N3-O4-H24 -63°; C2-N3-C5-C6 42°; C8-C9-B10-O11 66°; C9-B10-O11-H33 11°; N3 on C5 axial; B10 on C9 equatorial; Br14 on C13 axial; C15 on C13 equatorial,11.4
5,C1-C2-N3-O4 -66°; C2-N3-O4-H24 65°; C2-N3-C5-C6 -85°; C8-C9-B10-O11 53°; C9-B10-O11-H33 -176°; N3 on C5 axial; B10 on C9 equatorial; Br14 on C13 axial; C15 on C13 equatorial,29.7

### CCN(O)[C@@H]1CCC[C@H](B(O)O)[C@@]1(Br)C(C)(C)C

conformer,shape,ΔE (kJ/mol)
1,C1-C2-N3-O4 -63°; C2-N3-O4-H24 -134°; C2-N3-C5-C6 -96°; C8-C9-B10-O11 94°; C9-B10-O11-H33 7°; N3 on C5 equatorial; B10 on C9 equatorial; Br14 on C13 axial; C15 on C13 equatorial,0.0
2,C1-C2-N3-O4 68°; C2-N3-O4-H24 -144°; C2-N3-C5-C6 -88°; C8-C9-B10-O11 140°; C9-B10-O11-H33 12°,5.7
3,C1-C2-N3-O4 169°; C2-N3-O4-H24 -159°; C2-N3-C5-C6 -68°; C8-C9-B10-O11 101°; C9-B10-O11-H33 -172°; N3 on C5 equatorial; B10 on C9 equatorial; Br14 on C13 axial; C15 on C13 equatorial,9.7
4,C1-C2-N3-O4 68°; C2-N3-O4-H24 -145°; C2-N3-C5-C6 -88°; C8-C9-B10-O11 -42°; C9-B10-O11-H33 179°,15.5
5,C1-C2-N3-O4 73°; C2-N3-O4-H24 -146°; C2-N3-C5-C6 -67°; C8-C9-B10-O11 -23°; C9-B10-O11-H33 178°,22.5

### CCN(O)[C@@H]1CCC[C@H](B(O)O)[C@]1(Br)C(C)(C)C

conformer,shape,ΔE (kJ/mol)
1,C1-C2-N3-O4 65°; C2-N3-O4-H24 -113°; C2-N3-C5-C6 -86°; C8-C9-B10-O11 166°; C9-B10-O11-H33 9°; N3 on C5 equatorial; B10 on C9 equatorial; Br14 on C13 equatorial; C15 on C13 axial,0.0
2,C1-C2-N3-O4 164°; C2-N3-O4-H24 -114°; C2-N3-C5-C6 -81°; C8-C9-B10-O11 166°; C9-B10-O11-H33 9°; N3 on C5 equatorial; B10 on C9 equatorial; Br14 on C13 equatorial; C15 on C13 axial,4.1
3,C1-C2-N3-O4 -68°; C2-N3-O4-H24 113°; C2-N3-C5-C6 -16°; C8-C9-B10-O11 109°; C9-B10-O11-H33 7°; N3 on C5 axial; B10 on C9 axial; Br14 on C13 axial; C15 on C13 equatorial,22.4
4,C1-C2-N3-O4 163°; C2-N3-O4-H24 54°; C2-N3-C5-C6 -82°; C8-C9-B10-O11 -9°; C9-B10-O11-H33 -5°; N3 on C5 equatorial; B10 on C9 equatorial; Br14 on C13 equatorial; C15 on C13 axial,26.5

### COCC(=O)C(C)C

conformer,shape,ΔE (kJ/mol)
1,C1-O2-C3-C4 -179°; O2-C3-C4-O5 -162°; C3-C4-C6-C7 68°,0.0
2,C1-O2-C3-C4 -77°; O2-C3-C4-O5 153°; C3-C4-C6-C7 172°,1.6
3,C1-O2-C3-C4 72°; O2-C3-C4-O5 4°; C3-C4-C6-C7 95°,4.1
4,C1-O2-C3-C4 76°; O2-C3-C4-O5 -8°; C3-C4-C6-C7 145°,4.6

### CO[C@@H]1CCC(=O)[C@H](NC(C)=O)C1

conformer,shape,ΔE (kJ/mol)
1,C1-O2-C3-C4 -164°; C6-C8-N9-C10 161°; C8-N9-C10-C11 -174°,0.0
2,C1-O2-C3-C4 -77°; C6-C8-N9-C10 157°; C8-N9-C10-C11 -173°,2.4
3,C1-O2-C3-C4 -72°; C6-C8-N9-C10 158°; C8-N9-C10-C11 -175°,3.4
4,C1-O2-C3-C4 -171°; C6-C8-N9-C10 162°; C8-N9-C10-C11 -173°,11.5
5,C1-O2-C3-C4 -81°; C6-C8-N9-C10 160°; C8-N9-C10-C11 -172°,12.7

### CO[C@@H](OC(=O)[C@@]12CSC[C@H]1CC[C@@H]2NO)Oc1cc[nH]c1

conformer,shape,ΔE (kJ/mol)
1,C1-O2-C3-O4 169°; O2-C3-O4-C5 -85°; C3-O4-C5-O6 0°; O4-C5-C7-C8 57°; C13-C14-N15-O16 -66°,0.0
2,C1-O2-C3-O4 -60°; O2-C3-O4-C5 -166°; C3-O4-C5-O6 10°; O4-C5-C7-C8 -26°; C13-C14-N15-O16 176°,0.2
3,C1-O2-C3-O4 173°; O2-C3-O4-C5 -101°; C3-O4-C5-O6 7°; O4-C5-C7-C8 52°; C13-C14-N15-O16 161°,0.7
4,C1-O2-C3-O4 -55°; O2-C3-O4-C5 -102°; C3-O4-C5-O6 0°; O4-C5-C7-C8 -99°; C13-C14-N15-O16 178°,4.0
5,C1-O2-C3-O4 70°; O2-C3-O4-C5 -105°; C3-O4-C5-O6 6°; O4-C5-C7-C8 68°; C13-C14-N15-O16 178°,6.2